Conformers (calculated, isolated molecules, atoms numbered as in the SMILES, hydrogens last, from a machine-learned potential, ±0.1 kcal/mol):

C=C(C)CBc1ccco1:

{"conformer": "1", "shape": "C1-C2-C4-B5 -80°; C2-C4-B5-C6 106°; C4-B5-C6-C7 -174°", "relative_energy_kcal_per_mol": 0.00}
{"conformer": "2", "shape": "C1-C2-C4-B5 76°; C2-C4-B5-C6 87°; C4-B5-C6-C7 -174°", "relative_energy_kcal_per_mol": 0.22}
{"conformer": "3", "shape": "C1-C2-C4-B5 -88°; C2-C4-B5-C6 118°; C4-B5-C6-C7 3°", "relative_energy_kcal_per_mol": 0.70}

C=CBCC(=O)O:

{"conformer": "1", "shape": "C1-C2-B3-C4 -180°; C2-B3-C4-C5 6°; B3-C4-C5-O6 -86°; C4-C5-O7-H14 -177°", "relative_energy_kcal_per_mol": 0.00}
{"conformer": "2", "shape": "C1-C2-B3-C4 179°; C2-B3-C4-C5 9°; B3-C4-C5-O6 -79°; C4-C5-O7-H14 -177°", "relative_energy_kcal_per_mol": 0.01}
{"conformer": "3", "shape": "C1-C2-B3-C4 -179°; C2-B3-C4-C5 177°; B3-C4-C5-O6 -93°; C4-C5-O7-H14 -177°", "relative_energy_kcal_per_mol": 0.62}
{"conformer": "4", "shape": "C1-C2-B3-C4 -1°; C2-B3-C4-C5 -178°; B3-C4-C5-O6 93°; C4-C5-O7-H14 177°", "relative_energy_kcal_per_mol": 2.04}
{"conformer": "5", "shape": "C1-C2-B3-C4 0°; C2-B3-C4-C5 -70°; B3-C4-C5-O6 102°; C4-C5-O7-H14 178°", "relative_energy_kcal_per_mol": 2.42}

C=CBC[Si](C)(C)C:

{"conformer": "1", "shape": "C1-C2-B3-C4 -177°; C2-B3-C4-Si5 88°; B3-C4-Si5-C6 56°", "relative_energy_kcal_per_mol": 0.00}
{"conformer": "2", "shape": "C1-C2-B3-C4 -2°; C2-B3-C4-Si5 -95°; B3-C4-Si5-C6 -174°", "relative_energy_kcal_per_mol": 1.36}
{"conformer": "3", "shape": "C1-C2-B3-C4 -5°; C2-B3-C4-Si5 -96°; B3-C4-Si5-C6 62°", "relative_energy_kcal_per_mol": 1.38}
{"conformer": "4", "shape": "C1-C2-B3-C4 180°; C2-B3-C4-Si5 180°; B3-C4-Si5-C6 59°", "relative_energy_kcal_per_mol": 5.01}